Electron affinities of radicals, computed (isolated molecules, 298.15 K, from a machine-learned potential, ±2 kJ/mol):

radical: anion, electron affinity (kJ/mol)
- NC(=O)[C]1CC=CC(=O)C1: NC(=O)[C-]1CC=CC(=O)C1, 172.4
- NC(=O)C1[CH]C(=O)C=CC1: NC(=O)C1[CH-]C(=O)C=CC1, 216.5
- [NH]C(=O)C1CC=CC(=O)C1: [NH-]C(=O)C1CC=CC(=O)C1, 315.3